# Bond lengths and angles, computed (gas phase, atoms numbered as in the SMILES, hydrogens last)

## COc1ccc([C@@H]2[C@H]3[C@H](C(C)C)[C@@H]23)cc1

bond: length (Å)
- C1-O2: 1.413
- O2-C3: 1.361
- C3:C4: 1.390
- C4:C5: 1.396
- C5:C6: 1.388
- C6-C7: 1.487
- C7-C8: 1.497
- C8-C9: 1.493
- C9-C10: 1.509
- C10-C11: 1.525
- C10-C12: 1.525
- C9-C13: 1.493
- C6:C14: 1.400
- C14:C15: 1.383
- C15:C3: 1.397
- C13-C7: 1.498
- C13-C8: 1.496

angle: value (degrees)
- C1-O2-C3: 116.8
- O2-C3-C4: 124.6
- O2-C3-C15: 115.8
- C4-C3-C15: 119.6
- C3-C4-C5: 119.4
- C4-C5-C6: 121.8
- C5-C6-C7: 120.2
- C5-C6-C14: 117.9
- C7-C6-C14: 121.9
- C6-C7-C8: 118.9
- C6-C7-C13: 119.0
- C8-C7-C13: 60.0
- C7-C8-C9: 99.3
- C7-C8-C13: 60.0

## COc1ccc([C@H]2[C@@H]3[C@H](OC(C)=O)[C@H]23)cc1

bond: length (Å)
- C1-O2: 1.414
- O2-C3: 1.359
- C3:C4: 1.390
- C4:C5: 1.395
- C5:C6: 1.388
- C6-C7: 1.487
- C7-C8: 1.500
- C8-C9: 1.467
- C9-O10: 1.428
- O10-C11: 1.349
- C11-C12: 1.500
- C11=O13: 1.203
- C9-C14: 1.472
- C6:C15: 1.400
- C15:C16: 1.382
- C16:C3: 1.397
- C14-C7: 1.500
- C14-C8: 1.517

angle: value (degrees)
- C1-O2-C3: 116.9
- O2-C3-C4: 124.6
- O2-C3-C16: 115.7
- C4-C3-C16: 119.6
- C3-C4-C5: 119.4
- C4-C5-C6: 121.7
- C5-C6-C7: 120.1
- C5-C6-C15: 118.0
- C7-C6-C15: 121.9
- C6-C7-C8: 118.3
- C6-C7-C14: 118.6
- C8-C7-C14: 60.7
- C7-C8-C9: 99.5
- C7-C8-C14: 59.6

## COc1ccc([C@H]2[C@@H]3[C@@H](OC(C)=O)[C@H]23)cc1

bond: length (Å)
- C1-O2: 1.414
- O2-C3: 1.360
- C3:C4: 1.390
- C4:C5: 1.396
- C5:C6: 1.388
- C6-C7: 1.487
- C7-C8: 1.497
- C8-C9: 1.479
- C9-O10: 1.413
- O10-C11: 1.354
- C11-C12: 1.499
- C11=O13: 1.201
- C9-C14: 1.483
- C6:C15: 1.400
- C15:C16: 1.382
- C16:C3: 1.397
- C14-C7: 1.494
- C14-C8: 1.502

angle: value (degrees)
- C1-O2-C3: 116.8
- O2-C3-C4: 124.6
- O2-C3-C16: 115.7
- C4-C3-C16: 119.6
- C3-C4-C5: 119.4
- C4-C5-C6: 121.7
- C5-C6-C7: 120.0
- C5-C6-C15: 118.0
- C7-C6-C15: 122.0
- C6-C7-C8: 118.4
- C6-C7-C14: 118.5
- C8-C7-C14: 60.3
- C7-C8-C9: 98.3
- C7-C8-C14: 59.8

## CP(C)[C@H]1[C@H]2[C@@H](Br)[C@H]21

bond: length (Å)
- C1-P2: 1.839
- P2-C3: 1.840
- P2-C4: 1.846
- C4-C5: 1.498
- C5-C6: 1.470
- C6-Br7: 1.953
- C6-C8: 1.470
- C8-C4: 1.498
- C8-C5: 1.524

angle: value (degrees)
- C1-P2-C3: 98.7
- C1-P2-C4: 96.0
- C3-P2-C4: 96.1
- P2-C4-C5: 126.3
- P2-C4-C8: 126.4
- C5-C4-C8: 61.2
- C4-C5-C6: 102.1
- C4-C5-C8: 59.4
- C6-C5-C8: 58.8
- C5-C6-Br7: 125.3
- C5-C6-C8: 62.4
- Br7-C6-C8: 125.3
- C6-C8-C4: 102.1
- C6-C8-C5: 58.8

## CP(C)[C@H]1[C@H]2[C@@H](CC(=O)O)[C@H]21

bond: length (Å)
- C1-P2: 1.836
- P2-C3: 1.836
- P2-C4: 1.839
- C4-C5: 1.499
- C5-C6: 1.494
- C6-C7: 1.509
- C7-C8: 1.502
- C8=O9: 1.203
- C8-O10: 1.351
- C6-C11: 1.492
- C11-C4: 1.498
- C11-C5: 1.513

angle: value (degrees)
- C1-P2-C3: 99.3
- C1-P2-C4: 97.3
- C3-P2-C4: 97.4
- P2-C4-C5: 126.5
- P2-C4-C11: 126.8
- C5-C4-C11: 60.6
- C4-C5-C6: 102.5
- C4-C5-C11: 59.6
- C6-C5-C11: 59.5
- C5-C6-C7: 125.2
- C5-C6-C11: 60.9
- C7-C6-C11: 125.5
- C6-C7-C8: 111.4
- C7-C8-O9: 126.3

## CP(C)[C@@H]1[C@H]2[C@H](CC(=O)O)[C@H]21

bond: length (Å)
- C1-P2: 1.837
- P2-C3: 1.836
- P2-C4: 1.823
- C4-C5: 1.497
- C5-C6: 1.494
- C6-C7: 1.503
- C7-C8: 1.505
- C8=O9: 1.201
- C8-O10: 1.351
- C6-C11: 1.496
- C11-C4: 1.499
- C11-C5: 1.488

angle: value (degrees)
- C1-P2-C3: 99.0
- C1-P2-C4: 98.7
- C3-P2-C4: 98.7
- P2-C4-C5: 117.7
- P2-C4-C11: 117.6
- C5-C4-C11: 59.6
- C4-C5-C6: 98.7
- C4-C5-C11: 60.3
- C6-C5-C11: 60.2
- C5-C6-C7: 118.3
- C5-C6-C11: 59.7
- C7-C6-C11: 117.8
- C6-C7-C8: 112.7
- C7-C8-O9: 126.3